Calculated deprotonation enthalpies (isolated molecules, 298.15 K, ±2 kJ/mol):

Cc1cccc(NC(=O)NC23CCCC(Cl)C2CCN3CCl)c1

{"ion_formed": "Cc1cccc(NC(=O)[N-]C23CCCC(Cl)C2CCN3CCl)c1", "atom": "N", "deprotonation_enthalpy_kj_per_mol": 1433.8}
{"ion_formed": "Cc1cccc([N-]C(=O)NC23CCCC(Cl)C2CCN3CCl)c1", "atom": "N", "deprotonation_enthalpy_kj_per_mol": 1438.3}

CC(=O)ON1CCOC(N(C)C)C1

{"ion_formed": "[CH2-]C(=O)ON1CCOC(N(C)C)C1", "atom": "C", "deprotonation_enthalpy_kj_per_mol": 1540.6}

C#Cc1ccnc(Cl)c1

{"ion_formed": "[C-]#Cc1ccnc(Cl)c1", "atom": "C", "deprotonation_enthalpy_kj_per_mol": 1502.3}

C#Cc1nc(OC(C)=O)c[nH]1

{"ion_formed": "C#Cc1nc(OC(C)=O)c[n-]1", "atom": "N", "deprotonation_enthalpy_kj_per_mol": 1397.3}
{"ion_formed": "[C-]#Cc1nc(OC(C)=O)c[nH]1", "atom": "C", "deprotonation_enthalpy_kj_per_mol": 1515.1}
{"ion_formed": "C#Cc1nc(OC([CH2-])=O)c[nH]1", "atom": "C", "deprotonation_enthalpy_kj_per_mol": 1517.0}

COCN(C)C(=O)CS(C)(=O)=O

{"ion_formed": "COCN(C)C(=O)[CH-]S(C)(=O)=O", "atom": "C", "deprotonation_enthalpy_kj_per_mol": 1435.4}
{"ion_formed": "[CH2-]S(=O)(=O)CC(=O)N(C)COC", "atom": "C", "deprotonation_enthalpy_kj_per_mol": 1504.5}